**Tautomeric equilibria (calculated, gas phase, 298.15 K, machine-learned potential, ±0.018 eV)**

| tautomer A | tautomer B | ΔH (A to B) (eV) | ΔG (A to B) (eV) |
| --- | --- | --- | --- |
| CSC1CCCC1C=O | CSC1CCCC1=CO | 0.207 | 0.234 |